Electron affinities of radicals, calculated (gas phase, 298.15 K, machine-learned potential, ±0.4 kcal/mol)

radical,anion,electron affinity (kcal/mol)
CCC([NH])CO,CCC([NH-])CO,33.7
CCC(N)C[O],CCC(N)C[O-],47.7
CCC([NH])COC,CCC([NH-])COC,21.5